Conformers, computed (gas phase, atoms numbered as in the SMILES, hydrogens last, machine-learned potential, ±0.4 kJ/mol)

NC(=O)C/C=C\c1ccc(N)cc1:

conformer: shape | energy above the lowest (kJ/mol)
- 1: H14-N1-C2-O3 173°; N1-C2-C4-C5 -4°; C2-C4-C5-C6 95°; C5-C6-C7-C8 149°; C9-C10-N11-H22 -157° | 0.00
- 2: H14-N1-C2-O3 -171°; N1-C2-C4-C5 -1°; C2-C4-C5-C6 -91°; C5-C6-C7-C8 27°; C9-C10-N11-H22 -157° | 0.17
- 3: H14-N1-C2-O3 180°; N1-C2-C4-C5 38°; C2-C4-C5-C6 -125°; C5-C6-C7-C8 -41°; C9-C10-N11-H22 -155° | 4.11
- 4: H14-N1-C2-O3 -10°; N1-C2-C4-C5 -80°; C2-C4-C5-C6 95°; C5-C6-C7-C8 -125°; C9-C10-N11-H22 -27° | 5.08
- 5: H14-N1-C2-O3 11°; N1-C2-C4-C5 78°; C2-C4-C5-C6 -98°; C5-C6-C7-C8 -54°; C9-C10-N11-H22 27° | 5.33

CNC(C)(C)n1ccc([C@H](C)[C@H]2NCC[C@H](Cl)O2)n1:

- 1: C1-N2-C3-C4 -171°; N2-C3-N6-C7 -74°; C8-C9-C10-C11 8°; C9-C10-C12-N13 -67°; C10 on C12 equatorial; Cl17 on C16 axial; hydrogen bond N13-H···N19 2.16 Å | 0.00
- 2: C1-N2-C3-C4 -171°; N2-C3-N6-C7 -68°; C8-C9-C10-C11 73°; C9-C10-C12-N13 75°; C10 on C12 equatorial; Cl17 on C16 axial | 7.83
- 3: C1-N2-C3-C4 -173°; N2-C3-N6-C7 -60°; C8-C9-C10-C11 -91°; C9-C10-C12-N13 73°; C10 on C12 equatorial; Cl17 on C16 axial; hydrogen bond N13-H···N19 2.15 Å | 8.51
- 4: C1-N2-C3-C4 -171°; N2-C3-N6-C7 -72°; C8-C9-C10-C11 67°; C9-C10-C12-N13 -178°; C10 on C12 equatorial; Cl17 on C16 axial | 8.86
- 5: C1-N2-C3-C4 -173°; N2-C3-N6-C7 -51°; C8-C9-C10-C11 33°; C9-C10-C12-N13 65°; C10 on C12 equatorial; Cl17 on C16 axial | 13.07